Conformers, calculated (gas phase, atoms numbered as in the SMILES, hydrogens last, ±0.4 kJ/mol)

**C#Cc1cnn(CCc2ccccc2C)c1**

conformer  shape                                                 ΔE (kJ/mol)
1          N5-N6-C7-C8 87°; N6-C7-C8-C9 64°; C7-C8-C9-C10 78°    0.0
2          N5-N6-C7-C8 -72°; N6-C7-C8-C9 -60°; C7-C8-C9-C10 90°  2.3
3          N5-N6-C7-C8 -72°; N6-C7-C8-C9 -62°; C7-C8-C9-C10 89°  2.3

**C#Cc1cnnc2nnc(CCn3nc4ccccc4n3)cc12**

conformer  shape                                                         ΔE (kJ/mol)
1          N9-C10-C11-C12 97°; C10-C11-C12-N13 60°; C11-C12-N13-N14 67°  0.0
2          N9-C10-C11-C12 95°; C10-C11-C12-N13 59°; C11-C12-N13-N14 68°  0.0

**C#Cc1cnncc1COC**

conformer  shape                                  ΔE (kJ/mol)
1          C7-C8-C9-O10 0°; C8-C9-O10-C11 -180°   0.0
2          C7-C8-C9-O10 21°; C8-C9-O10-C11 76°    2.3
3          C7-C8-C9-O10 109°; C8-C9-O10-C11 -70°  6.1
4          C7-C8-C9-O10 79°; C8-C9-O10-C11 -179°  6.4